Bond dissociation enthalpies, calculated (gas phase, 298.15 K, some bonds left out, ±2 kJ/mol)

CCC=CC(=O)CCC#N:

bond	radicals formed	bond dissociation enthalpy (kJ/mol)
C-C	[CH2]CC(=O)C=CCC + [C]#N	507.3
C-H	CCC=[C]C(=O)CCC#N + [H] (hydrogen atom)	460.6
C-H	CC[C]=CC(=O)CCC#N + [H] (hydrogen atom)	448.3
C-H	[CH2]CC=CC(=O)CCC#N + [H] (hydrogen atom)	426.8
C-C	[CH2]C (ethyl radical) + [CH]=CC(=O)CCC#N	423.9
C-C	[CH]=CCC + N#CCC[C]=O	414.8
C-H	CCC=CC(=O)[CH]CC#N + [H] (hydrogen atom)	392.1
C-H	CCC=CC(=O)C[CH]C#N + [H] (hydrogen atom)	391.1
C-C	CCC=C[C]=O + [CH2]CC#N	354.8
C-C	[CH2]C(=O)C=CCC + [CH2]C#N	326.8
C-C	[CH3] (methyl radical) + [CH2]C=CC(=O)CCC#N	306.7

CCC=CC(=O)CCOC:

bond	radicals formed	bond dissociation enthalpy (kJ/mol)
C-H	CCC=[C]C(=O)CCOC + [H] (hydrogen atom)	460.2
C-H	CC[C]=CC(=O)CCOC + [H] (hydrogen atom)	450.2
C-H	[CH2]CC=CC(=O)CCOC + [H] (hydrogen atom)	427.1
C-C	[CH2]C (ethyl radical) + [CH]=CC(=O)CCOC	422.7
C-C	[CH]=CCC + COCC[C]=O	409.0
C-H	[CH2]OCCC(=O)C=CCC + [H] (hydrogen atom)	402.8
C-H	CCC=CC(=O)C[CH]OC + [H] (hydrogen atom)	398.0
C-H	CCC=CC(=O)[CH]COC + [H] (hydrogen atom)	387.4
C-O	[CH2]CC(=O)C=CCC + C[O] (methoxy radical)	358.6
C-O	CCC=CC(=O)CC[O] + [CH3] (methyl radical)	351.5
C-C	CCC=C[C]=O + [CH2]COC	351.0
C-H	C[CH]C=CC(=O)CCOC + [H] (hydrogen atom)	344.5
C-C	[CH2]C(=O)C=CCC + [CH2]OC	339.2
C-C	[CH3] (methyl radical) + [CH2]C=CC(=O)CCOC	303.9

CCC=CC(=O)CCc1ccccc1:

bond	radicals formed	bond dissociation enthalpy (kJ/mol)
C-H	CCC=CC(=O)CCc1cc[c]cc1 + [H] (hydrogen atom)	472.3
C-H	CCC=CC(=O)CCc1[c]cccc1 + [H] (hydrogen atom)	471.7
C-H	CCC=CC(=O)CCc1c[c]ccc1 + [H] (hydrogen atom)	471.0
C-H	CCC=[C]C(=O)CCc1ccccc1 + [H] (hydrogen atom)	451.2
C-H	CC[C]=CC(=O)CCc1ccccc1 + [H] (hydrogen atom)	448.4
C-C	[CH2]CC(=O)C=CCC + [c]1ccccc1 (phenyl radical)	432.1
C-H	[CH2]CC=CC(=O)CCc1ccccc1 + [H] (hydrogen atom)	428.0
C-C	[CH2]C (ethyl radical) + [CH]=CC(=O)CCc1ccccc1	425.3
C-C	[CH]=CCC + O=[C]CCc1ccccc1	408.9
C-H	CCC=CC(=O)[CH]Cc1ccccc1 + [H] (hydrogen atom)	387.0
C-H	CCC=CC(=O)C[CH]c1ccccc1 + [H] (hydrogen atom)	376.6
C-C	CCC=C[C]=O + [CH2]Cc1ccccc1	353.1
C-H	C[CH]C=CC(=O)CCc1ccccc1 + [H] (hydrogen atom)	348.0
C-C	[CH3] (methyl radical) + [CH2]C=CC(=O)CCc1ccccc1	306.5
C-C	[CH2]C(=O)C=CCC + [CH2]c1ccccc1 (benzyl radical)	303.7

CCC=CC(=O)CF:

bond	radicals formed	bond dissociation enthalpy (kJ/mol)
C-H	CCC=[C]C(=O)CF + [H] (hydrogen atom)	466.0
C-H	CC[C]=CC(=O)CF + [H] (hydrogen atom)	452.7
C-F	[CH2]C(=O)C=CCC + [F] (fluorine atom)	435.6
C-C	[CH2]C (ethyl radical) + [CH]=CC(=O)CF	429.5
C-H	[CH2]CC=CC(=O)CF + [H] (hydrogen atom)	427.1
C-C	[CH]=CCC + O=[C]CF	412.9
C-H	CCC=CC(=O)[CH]F + [H] (hydrogen atom)	379.0
C-C	CCC=C[C]=O + [CH2]F	344.6
C-H	C[CH]C=CC(=O)CF + [H] (hydrogen atom)	335.7
C-C	[CH3] (methyl radical) + [CH2]C=CC(=O)CF	301.0

CCC=CC(=O)COC(C)=O:

bond	radicals formed	bond dissociation enthalpy (kJ/mol)
C-H	CCC=[C]C(=O)COC(C)=O + [H] (hydrogen atom)	451.5
C-H	CC[C]=CC(=O)COC(C)=O + [H] (hydrogen atom)	447.8
C-H	[CH2]CC=CC(=O)COC(C)=O + [H] (hydrogen atom)	428.4
C-C	[CH2]C (ethyl radical) + [CH]=CC(=O)COC(C)=O	422.7
C-O	CCC=CC(=O)C[O] + C[C]=O (acetyl radical)	415.1
C-H	[CH2]C(=O)OCC(=O)C=CCC + [H] (hydrogen atom)	414.5
C-C	[CH]=CCC + CC(=O)OC[C]=O	410.3
C-C	CCC=CC(=O)CO[C]=O + [CH3] (methyl radical)	401.3
C-H	CCC=CC(=O)[CH]OC(C)=O + [H] (hydrogen atom)	375.5
C-H	C[CH]C=CC(=O)COC(C)=O + [H] (hydrogen atom)	343.0
C-O	[CH2]C(=O)C=CCC + CC([O])=O	340.4
C-C	CCC=C[C]=O + [CH2]OC(C)=O	339.1
C-C	[CH3] (methyl radical) + [CH2]C=CC(=O)COC(C)=O	306.6

CCCC(=O)C=CCOC:

bond	radicals formed	bond dissociation enthalpy (kJ/mol)
C-H	CCCC(=O)[C]=CCOC + [H] (hydrogen atom)	462.3
C-H	CCCC(=O)C=[C]COC + [H] (hydrogen atom)	461.3
C-H	[CH2]CCC(=O)C=CCOC + [H] (hydrogen atom)	425.4
C-H	C[CH]CC(=O)C=CCOC + [H] (hydrogen atom)	413.0
C-C	[CH]=CC(=O)CCC + [CH2]OC	409.0
C-C	CCC[C]=O + [CH]=CCOC	405.6
C-H	[CH2]OCC=CC(=O)CCC + [H] (hydrogen atom)	405.5
C-H	CC[CH]C(=O)C=CCOC + [H] (hydrogen atom)	381.8
C-C	[CH3] (methyl radical) + [CH2]CC(=O)C=CCOC	373.4
C-O	CCCC(=O)C=CC[O] + [CH3] (methyl radical)	352.0
C-C	[CH2]CC + COCC=C[C]=O	349.6
C-C	[CH2]C (ethyl radical) + [CH2]C(=O)C=CCOC	347.1
C-H	CCCC(=O)C=C[CH]OC + [H] (hydrogen atom)	320.6
C-O	[CH2]C=CC(=O)CCC + C[O] (methoxy radical)	284.6